# Computed bonds broken and formed (isolated molecules, 298.15 K, bond dissociation enthalpies in kcal/mol, from a machine-learned potential, ±0.5 kcal/mol)

CC(=O)CC(=O)C1CC1 + chlorine, ClCl -> chlorocyclopropane, ClC1CC1 + CC(=O)CC(=O)Cl: ΔH -20.4 kcal/mol
  broken: C-C in CC(=O)CC(=O)C1CC1 96.5, Cl-Cl in chlorine, ClCl 57.8
  formed: C-Cl in chlorocyclopropane, ClC1CC1 91.7, C-Cl in CC(=O)CC(=O)Cl 83.0